## Calculated electron affinities of radicals (gas phase, 298.15 K, ±0.7 kcal/mol)

radical,anion,electron affinity (kcal/mol)
O=C(NC1CCCCS1)NC12CCCOC[N]C1CCC2,O=C(NC1CCCCS1)NC12CCCOC[N-]C1CCC2,44.1
O=C([N]C1CCCCS1)NC12CCCOCNC1CCC2,O=C([N-]C1CCCCS1)NC12CCCOCNC1CCC2,66.1
N#C[CH]C(=O)C=CCC1CC1,N#C[CH-]C(=O)C=CCC1CC1,67.0
O=C([N]C12CCCOCNC1CCC2)NC1CCCCS1,O=C([N-]C12CCCOCNC1CCC2)NC1CCCCS1,67.3